Calculated reaction thermochemistry (gas phase, 298.15 K, ±3 kJ/mol):

{"reaction": "CC#CNC(CF)C(=O)O + methane, C -> CC#CNCCF + acetic acid, CC(=O)O", "reaction_enthalpy_kj_per_mol": 6, "gibbs_energy_of_reaction_kj_per_mol": -6, "log10_k": 1.0}
{"reaction": "CC#CNC(CF)C(=O)O + chlorine, ClCl -> CC#CNC(Cl)(CF)C(=O)O + hydrogen chloride, Cl", "reaction_enthalpy_kj_per_mol": -126, "gibbs_energy_of_reaction_kj_per_mol": -121, "log10_k": 21.2}
{"reaction": "CC#CNC(CF)C(=O)O + methylamine, CN -> CC#CNC(CF)C(=O)NC + water, O", "reaction_enthalpy_kj_per_mol": -42, "gibbs_energy_of_reaction_kj_per_mol": -38, "log10_k": 6.6}
{"reaction": "CC#CNC(CF)C(=O)O -> CC#CNCCF + carbon dioxide, O=C=O", "reaction_enthalpy_kj_per_mol": -32, "gibbs_energy_of_reaction_kj_per_mol": -77, "log10_k": 13.5}
{"reaction": "CC#CNC(CF)C(=O)O + hydrogen, [H][H] -> CC=CNC(CF)C(=O)O", "reaction_enthalpy_kj_per_mol": -189, "gibbs_energy_of_reaction_kj_per_mol": -145, "log10_k": 25.5}
{"reaction": "CC#CNC(CF)C(=O)O + methanol, CO -> CC#CNC(CF)C(=O)OC + water, O", "reaction_enthalpy_kj_per_mol": -23, "gibbs_energy_of_reaction_kj_per_mol": -17, "log10_k": 3.0}
{"reaction": "CC#CNC(CF)C(=O)O + methane, C -> CC#CNC(C)CF + formic acid, O=CO", "reaction_enthalpy_kj_per_mol": 23, "gibbs_energy_of_reaction_kj_per_mol": 15, "log10_k": -2.6}
{"reaction": "CC#CNC(CF)C(=O)O + chlorine, ClCl -> CC#CNC(C(=O)O)C(F)Cl + hydrogen chloride, Cl", "reaction_enthalpy_kj_per_mol": -120, "gibbs_energy_of_reaction_kj_per_mol": -116, "log10_k": 20.4}
{"reaction": "CC(C)(C)CNC(=O)C(N)C1CC1 + water, O -> CC(C)(C)CN + NC(C(=O)O)C1CC1", "reaction_enthalpy_kj_per_mol": 43, "gibbs_energy_of_reaction_kj_per_mol": 35, "log10_k": -6.1}
{"reaction": "CC(C)(C)CNC(=O)C(N)C1CC1 + methane, C -> ethane, CC + CC(C)CNC(=O)C(N)C1CC1", "reaction_enthalpy_kj_per_mol": 25, "gibbs_energy_of_reaction_kj_per_mol": 17, "log10_k": -3.0}
{"reaction": "CC(C)(C)CNC(=O)C(N)C1CC1 + chlorine, ClCl -> CC(C)(C)CNC(=O)C(N)(Cl)C1CC1 + hydrogen chloride, Cl", "reaction_enthalpy_kj_per_mol": -138, "gibbs_energy_of_reaction_kj_per_mol": -133, "log10_k": 23.4}
{"reaction": "CC(C)(C)CNC(=O)C(N)C1CC1 + methane, C -> neopentane, CC(C)(C)C + CNC(=O)C(N)C1CC1", "reaction_enthalpy_kj_per_mol": 23, "gibbs_energy_of_reaction_kj_per_mol": 15, "log10_k": -2.5}
{"reaction": "CC(C)(C)CNC(=O)C(N)C1CC1 + chlorine, ClCl -> CC(C)(C)CNC(=O)C(N)C1(Cl)CC1 + hydrogen chloride, Cl", "reaction_enthalpy_kj_per_mol": -123, "gibbs_energy_of_reaction_kj_per_mol": -119, "log10_k": 20.8}
{"reaction": "CC(C)(C)CNC(=O)C(N)C1CC1 + hydrogen, [H][H] -> CC(C)C(N)C(=O)NCC(C)(C)C", "reaction_enthalpy_kj_per_mol": -156, "gibbs_energy_of_reaction_kj_per_mol": -122, "log10_k": 21.4}
{"reaction": "CC(C)(C)CNC(=O)C(N)C1CC1 + hydrogen, [H][H] -> CCCC(N)C(=O)NCC(C)(C)C", "reaction_enthalpy_kj_per_mol": -147, "gibbs_energy_of_reaction_kj_per_mol": -114, "log10_k": 20.0}
{"reaction": "CSc1cc2cccc(C(C)(C)C)c2[nH]1 + chlorine, ClCl -> CSc1[nH]c2c(C(C)(C)C)cccc2c1Cl + hydrogen chloride, Cl", "reaction_enthalpy_kj_per_mol": -118, "gibbs_energy_of_reaction_kj_per_mol": -115, "log10_k": 20.2}
{"reaction": "CSc1cc2cccc(C(C)(C)C)c2[nH]1 + methane, C -> ethane, CC + CSc1cc2cccc(C(C)C)c2[nH]1", "reaction_enthalpy_kj_per_mol": 12, "gibbs_energy_of_reaction_kj_per_mol": 5, "log10_k": -1.0}
{"reaction": "CSc1cc2cccc(C(C)(C)C)c2[nH]1 + chlorine, ClCl -> CC(C)(C)c1cccc2cc(SCCl)[nH]c12 + hydrogen chloride, Cl", "reaction_enthalpy_kj_per_mol": -118, "gibbs_energy_of_reaction_kj_per_mol": -113, "log10_k": 19.8}
{"reaction": "CSc1cc2cccc(C(C)(C)C)c2[nH]1 + nitric acid, O[N+](=O)[O-] -> CSc1[nH]c2c(C(C)(C)C)cccc2c1[N+](=O)[O-] + water, O", "reaction_enthalpy_kj_per_mol": -125, "gibbs_energy_of_reaction_kj_per_mol": -117, "log10_k": 20.4}
{"reaction": "CSc1cc2cccc(C(C)(C)C)c2[nH]1 + nitric acid, O[N+](=O)[O-] -> CSc1cc2c([N+](=O)[O-])ccc(C(C)(C)C)c2[nH]1 + water, O", "reaction_enthalpy_kj_per_mol": -134, "gibbs_energy_of_reaction_kj_per_mol": -126, "log10_k": 22.2}
{"reaction": "CSc1cc2cccc(C(C)(C)C)c2[nH]1 + chlorine, ClCl -> CSc1cc2cc(Cl)cc(C(C)(C)C)c2[nH]1 + hydrogen chloride, Cl", "reaction_enthalpy_kj_per_mol": -125, "gibbs_energy_of_reaction_kj_per_mol": -123, "log10_k": 21.5}
{"reaction": "CSc1cc2cccc(C(C)(C)C)c2[nH]1 + hydrogen peroxide, OO -> CS(=O)c1cc2cccc(C(C)(C)C)c2[nH]1 + water, O", "reaction_enthalpy_kj_per_mol": -212, "gibbs_energy_of_reaction_kj_per_mol": -204, "log10_k": 35.7}
{"reaction": "CSc1cc2cccc(C(C)(C)C)c2[nH]1 + chlorine, ClCl -> CSc1cc2cccc(C(C)(C)CCl)c2[nH]1 + hydrogen chloride, Cl", "reaction_enthalpy_kj_per_mol": -118, "gibbs_energy_of_reaction_kj_per_mol": -115, "log10_k": 20.2}
{"reaction": "CC(C)(C)C(Br)Cc1ccco1 -> CC(C)(C)C=Cc1ccco1 + hydrogen bromide, Br", "reaction_enthalpy_kj_per_mol": 54, "gibbs_energy_of_reaction_kj_per_mol": 8, "log10_k": -1.4}
{"reaction": "CC(C)(C)C(Br)Cc1ccco1 + nitric acid, O[N+](=O)[O-] -> CC(C)(C)C(Br)Cc1occc1[N+](=O)[O-] + water, O", "reaction_enthalpy_kj_per_mol": -123, "gibbs_energy_of_reaction_kj_per_mol": -114, "log10_k": 20.0}
{"reaction": "CC(C)(C)C(Br)Cc1ccco1 + chlorine, ClCl -> CC(C)(CCl)C(Br)Cc1ccco1 + hydrogen chloride, Cl", "reaction_enthalpy_kj_per_mol": -118, "gibbs_energy_of_reaction_kj_per_mol": -112, "log10_k": 19.6}
{"reaction": "CC(C)(C)C(Br)Cc1ccco1 + chlorine, ClCl -> CC(C)(C)C(Br)C(Cl)c1ccco1 + hydrogen chloride, Cl", "reaction_enthalpy_kj_per_mol": -104, "gibbs_energy_of_reaction_kj_per_mol": -99, "log10_k": 17.4}
{"reaction": "CC(C)(C)C(Br)Cc1ccco1 + methane, C -> BrCCc1ccco1 + neopentane, CC(C)(C)C", "reaction_enthalpy_kj_per_mol": 14, "gibbs_energy_of_reaction_kj_per_mol": 8, "log10_k": -1.3}
{"reaction": "CC(C)(C)C(Br)Cc1ccco1 + hydrogen chloride, Cl -> CC(C)(C)C(Cl)Cc1ccco1 + hydrogen bromide, Br", "reaction_enthalpy_kj_per_mol": 8, "gibbs_energy_of_reaction_kj_per_mol": 7, "log10_k": -1.2}
{"reaction": "CC(C)(C)C(Br)Cc1ccco1 + chlorine, ClCl -> CC(C)(C)C(Br)Cc1ccc(Cl)o1 + hydrogen chloride, Cl", "reaction_enthalpy_kj_per_mol": -112, "gibbs_energy_of_reaction_kj_per_mol": -109, "log10_k": 19.1}
{"reaction": "CC(C)(C)C(Br)Cc1ccco1 + ammonia, N -> CC(C)(C)C(N)Cc1ccco1 + hydrogen bromide, Br", "reaction_enthalpy_kj_per_mol": 17, "gibbs_energy_of_reaction_kj_per_mol": 20, "log10_k": -3.5}
{"reaction": "C=COC(=O)CC(F)F + hydrogen bromide, Br -> O=C(CC(F)F)OCCBr", "reaction_enthalpy_kj_per_mol": -68, "gibbs_energy_of_reaction_kj_per_mol": -22, "log10_k": 3.8}
{"reaction": "C=COC(=O)CC(F)F + hydrogen, [H][H] -> CCOC(=O)CC(F)F", "reaction_enthalpy_kj_per_mol": -132, "gibbs_energy_of_reaction_kj_per_mol": -95, "log10_k": 16.7}
{"reaction": "C=COC(=O)CC(F)F + water, O -> O=C(CC(F)F)OCCO", "reaction_enthalpy_kj_per_mol": -38, "gibbs_energy_of_reaction_kj_per_mol": 9, "log10_k": -1.5}
{"reaction": "C=COC(=O)CC(F)F + hydrogen bromide, Br -> CC(Br)OC(=O)CC(F)F", "reaction_enthalpy_kj_per_mol": -78, "gibbs_energy_of_reaction_kj_per_mol": -32, "log10_k": 5.5}
{"reaction": "C=COC(=O)CC(F)F + 1,3-butadiene, C=CC=C -> O=C(CC(F)F)OC1CC=CCC1", "reaction_enthalpy_kj_per_mol": -178, "gibbs_energy_of_reaction_kj_per_mol": -115, "log10_k": 20.1}
{"reaction": "C=COC(=O)CC(F)F + chlorine, ClCl -> C=COC(=O)CC(F)(F)Cl + hydrogen chloride, Cl", "reaction_enthalpy_kj_per_mol": -114, "gibbs_energy_of_reaction_kj_per_mol": -110, "log10_k": 19.3}
{"reaction": "C=COC(=O)CC(F)F + bromine, BrBr -> O=C(CC(F)F)OC(Br)CBr", "reaction_enthalpy_kj_per_mol": -113, "gibbs_energy_of_reaction_kj_per_mol": -63, "log10_k": 11.1}
{"reaction": "C=COC(=O)CC(F)F + chlorine, ClCl -> C=COC(=O)C(Cl)C(F)F + hydrogen chloride, Cl", "reaction_enthalpy_kj_per_mol": -94, "gibbs_energy_of_reaction_kj_per_mol": -91, "log10_k": 15.9}
{"reaction": "N#CN1CCC(CN)C1 + chlorine, ClCl -> N#CN1CCC(Cl)(CN)C1 + hydrogen chloride, Cl", "reaction_enthalpy_kj_per_mol": -137, "gibbs_energy_of_reaction_kj_per_mol": -131, "log10_k": 23.0}
{"reaction": "N#CN1CCC(CN)C1 + water, O -> NCC1CCN(C(N)=O)C1", "reaction_enthalpy_kj_per_mol": -131, "gibbs_energy_of_reaction_kj_per_mol": -83, "log10_k": 14.5}
{"reaction": "N#CN1CCC(CN)C1 + chlorine, ClCl -> N#CN1CCC(CN)C1Cl + hydrogen chloride, Cl", "reaction_enthalpy_kj_per_mol": -138, "gibbs_energy_of_reaction_kj_per_mol": -136, "log10_k": 23.8}
{"reaction": "N#CN1CCC(CN)C1 + methane, C -> CC1CCN(C#N)C1 + methylamine, CN", "reaction_enthalpy_kj_per_mol": 19, "gibbs_energy_of_reaction_kj_per_mol": 11, "log10_k": -2.0}
{"reaction": "CC(=O)OC(=O)C[SiH3] + chlorine, ClCl -> O=C(C[SiH3])OC(=O)CCl + hydrogen chloride, Cl", "reaction_enthalpy_kj_per_mol": -93, "gibbs_energy_of_reaction_kj_per_mol": -92, "log10_k": 16.2}
{"reaction": "CC(=O)OC(=O)C[SiH3] + methane, C -> ethane, CC + O=COC(=O)C[SiH3]", "reaction_enthalpy_kj_per_mol": 33, "gibbs_energy_of_reaction_kj_per_mol": 26, "log10_k": -4.6}
{"reaction": "CC(=O)OC(=O)C[SiH3] + methane, C -> acetic anhydride, CC(=O)OC(C)=O + C[SiH3]", "reaction_enthalpy_kj_per_mol": 6, "gibbs_energy_of_reaction_kj_per_mol": -3, "log10_k": 0.5}
{"reaction": "CC(=O)OC(=O)C[SiH3] + water, O -> acetic acid, CC(=O)O + O=C(O)C[SiH3]", "reaction_enthalpy_kj_per_mol": -39, "gibbs_energy_of_reaction_kj_per_mol": -47, "log10_k": 8.2}
{"reaction": "CC(=O)OC(=O)C[SiH3] + chlorine, ClCl -> CC(=O)OC(=O)C([SiH3])Cl + hydrogen chloride, Cl", "reaction_enthalpy_kj_per_mol": -96, "gibbs_energy_of_reaction_kj_per_mol": -94, "log10_k": 16.5}
{"reaction": "C#CC1CC(SC)C(=O)O1 + hydrogen peroxide, OO -> C#CC1CC(S(C)=O)C(=O)O1 + water, O", "reaction_enthalpy_kj_per_mol": -214, "gibbs_energy_of_reaction_kj_per_mol": -207, "log10_k": 36.2}
{"reaction": "C#CC1CC(SC)C(=O)O1 + methane, C -> acetylene, C#C + CSC1CC(C)OC1=O", "reaction_enthalpy_kj_per_mol": 5, "gibbs_energy_of_reaction_kj_per_mol": 6, "log10_k": -1.0}
{"reaction": "C#CC1CC(SC)C(=O)O1 + hydrogen, [H][H] -> C=CC1CC(SC)C(=O)O1", "reaction_enthalpy_kj_per_mol": -185, "gibbs_energy_of_reaction_kj_per_mol": -148, "log10_k": 25.8}
{"reaction": "C#CC1CC(SC)C(=O)O1 + chlorine, ClCl -> C#CC1(Cl)CC(SC)C(=O)O1 + hydrogen chloride, Cl", "reaction_enthalpy_kj_per_mol": -115, "gibbs_energy_of_reaction_kj_per_mol": -112, "log10_k": 19.6}
{"reaction": "C#CC1CC(SC)C(=O)O1 + chlorine, ClCl -> C#CC1OC(=O)C(SC)C1Cl + hydrogen chloride, Cl", "reaction_enthalpy_kj_per_mol": -109, "gibbs_energy_of_reaction_kj_per_mol": -107, "log10_k": 18.8}
{"reaction": "NC(=O)CC=CS + bromine, BrBr -> NC(=O)CC(Br)C(S)Br", "reaction_enthalpy_kj_per_mol": -107, "gibbs_energy_of_reaction_kj_per_mol": -61, "log10_k": 10.6}
{"reaction": "NC(=O)CC=CS + hydrogen bromide, Br -> NC(=O)CC(Br)CS", "reaction_enthalpy_kj_per_mol": -75, "gibbs_energy_of_reaction_kj_per_mol": -27, "log10_k": 4.7}
{"reaction": "NC(=O)CC=CS + methane, C -> CCC=CS + formamide, NC=O", "reaction_enthalpy_kj_per_mol": 38, "gibbs_energy_of_reaction_kj_per_mol": 24, "log10_k": -4.1}
{"reaction": "NC(=O)CC=CS + hydrogen chloride, Cl -> NC(=O)CC(Cl)CS", "reaction_enthalpy_kj_per_mol": -66, "gibbs_energy_of_reaction_kj_per_mol": -19, "log10_k": 3.3}
{"reaction": "NC(=O)CC=CS + hydrogen, [H][H] -> NC(=O)CCCS", "reaction_enthalpy_kj_per_mol": -118, "gibbs_energy_of_reaction_kj_per_mol": -82, "log10_k": 14.3}
{"reaction": "NC(=O)CC=CS + water, O -> NC(=O)CCC(O)S", "reaction_enthalpy_kj_per_mol": -48, "gibbs_energy_of_reaction_kj_per_mol": -3, "log10_k": 0.6}
{"reaction": "NC(=O)CC=CS + hydrogen chloride, Cl -> NC(=O)CCC(S)Cl", "reaction_enthalpy_kj_per_mol": -55, "gibbs_energy_of_reaction_kj_per_mol": -12, "log10_k": 2.1}
{"reaction": "NC(=O)CC=CS + chlorine, ClCl -> NC(=O)C(Cl)C=CS + hydrogen chloride, Cl", "reaction_enthalpy_kj_per_mol": -120, "gibbs_energy_of_reaction_kj_per_mol": -116, "log10_k": 20.3}
{"reaction": "CC(C)N1CC(C=O)CC1=O + hydroxylamine, NO -> CC(C)N1CC(C=NO)CC1=O + water, O", "reaction_enthalpy_kj_per_mol": -55, "gibbs_energy_of_reaction_kj_per_mol": -49, "log10_k": 8.6}
{"reaction": "CC(C)N1CC(C=O)CC1=O + methane, C -> formaldehyde, C=O + CC1CC(=O)N(C(C)C)C1", "reaction_enthalpy_kj_per_mol": 40, "gibbs_energy_of_reaction_kj_per_mol": 35, "log10_k": -6.1}
{"reaction": "CC(C)N1CC(C=O)CC1=O + chlorine, ClCl -> CC(C)N1C(=O)CC(C=O)C1Cl + hydrogen chloride, Cl", "reaction_enthalpy_kj_per_mol": -135, "gibbs_energy_of_reaction_kj_per_mol": -131, "log10_k": 23.0}
{"reaction": "CC(C)N1CC(C=O)CC1=O + water, O -> CC(C)N1CC(C(O)O)CC1=O", "reaction_enthalpy_kj_per_mol": -34, "gibbs_energy_of_reaction_kj_per_mol": 14, "log10_k": -2.4}
{"reaction": "CC(C)N1CC(C=O)CC1=O + hydrogen, [H][H] -> CC(C)N1CC(CO)CC1=O", "reaction_enthalpy_kj_per_mol": -75, "gibbs_energy_of_reaction_kj_per_mol": -38, "log10_k": 6.7}
{"reaction": "CC(C)N1CC(C=O)CC1=O + hydrogen cyanide, C#N -> CC(C)N1CC(C(O)C#N)CC1=O", "reaction_enthalpy_kj_per_mol": -58, "gibbs_energy_of_reaction_kj_per_mol": -11, "log10_k": 2.0}
{"reaction": "CC(C)N1CC(C=O)CC1=O + hydrogen peroxide, OO -> CC(C)N1CC(C(=O)O)CC1=O + water, O", "reaction_enthalpy_kj_per_mol": -368, "gibbs_energy_of_reaction_kj_per_mol": -363, "log10_k": 63.6}
{"reaction": "CC(C)N1CC(C=O)CC1=O + methane, C -> ethane, CC + CCN1CC(C=O)CC1=O", "reaction_enthalpy_kj_per_mol": 21, "gibbs_energy_of_reaction_kj_per_mol": 15, "log10_k": -2.7}
{"reaction": "CCOC(=O)c1cccc(C#N)c1 + methane, C -> hydrogen cyanide, C#N + CCOC(=O)c1cccc(C)c1", "reaction_enthalpy_kj_per_mol": 34, "gibbs_energy_of_reaction_kj_per_mol": 30, "log10_k": -5.2}
{"reaction": "CCOC(=O)c1cccc(C#N)c1 + nitric acid, O[N+](=O)[O-] -> CCOC(=O)c1cccc(C#N)c1[N+](=O)[O-] + water, O", "reaction_enthalpy_kj_per_mol": -78, "gibbs_energy_of_reaction_kj_per_mol": -71, "log10_k": 12.4}
{"reaction": "CCOC(=O)c1cccc(C#N)c1 + chlorine, ClCl -> CCOC(=O)c1cc(Cl)cc(C#N)c1 + hydrogen chloride, Cl", "reaction_enthalpy_kj_per_mol": -116, "gibbs_energy_of_reaction_kj_per_mol": -113, "log10_k": 19.8}
{"reaction": "CCOC(=O)c1cccc(C#N)c1 + methane, C -> CCOC=O + Cc1cccc(C#N)c1", "reaction_enthalpy_kj_per_mol": 38, "gibbs_energy_of_reaction_kj_per_mol": 25, "log10_k": -4.4}
{"reaction": "CCOC(=O)c1cccc(C#N)c1 + nitric acid, O[N+](=O)[O-] -> CCOC(=O)c1cc(C#N)cc([N+](=O)[O-])c1 + water, O", "reaction_enthalpy_kj_per_mol": -113, "gibbs_energy_of_reaction_kj_per_mol": -107, "log10_k": 18.7}
{"reaction": "CCOC(=O)c1cccc(C#N)c1 + water, O -> CCOC(=O)c1cccc(C(N)=O)c1", "reaction_enthalpy_kj_per_mol": -77, "gibbs_energy_of_reaction_kj_per_mol": -29, "log10_k": 5.0}
{"reaction": "CCOC(=O)c1cccc(C#N)c1 + chlorine, ClCl -> CC(Cl)OC(=O)c1cccc(C#N)c1 + hydrogen chloride, Cl", "reaction_enthalpy_kj_per_mol": -126, "gibbs_energy_of_reaction_kj_per_mol": -121, "log10_k": 21.2}
{"reaction": "CCOC(=O)c1cccc(C#N)c1 + water, O -> ethanol, CCO + N#Cc1cccc(C(=O)O)c1", "reaction_enthalpy_kj_per_mol": 23, "gibbs_energy_of_reaction_kj_per_mol": 17, "log10_k": -2.9}